**Enthalpies of isomers of C4H6BrF (calculated, gas phase, 298.15 K, ±0.7 kJ/mol)**

{"isomer": "FCC/C=C\\Br", "enthalpy_above_the_lowest_of_these_kj_per_mol": 0.0}
{"isomer": "FCC/C=C/Br", "enthalpy_above_the_lowest_of_these_kj_per_mol": 3.5}